# Computed bonds broken and formed (gas phase, 298.15 K, bond dissociation enthalpies in kJ/mol, ±2 kJ/mol)

CN(C)CC(=O)C=CCS + O → CN(C)CC(=O)C=CCO + S: ΔH 36.3 kJ/mol
  broken: C-S in CN(C)CC(=O)C=CCS 237.6, O-H in O 496.4
  formed: C-O in CN(C)CC(=O)C=CCO 317.2, S-H in S 380.5